Calculated acidities (gas phase, 298.15 K, ±0.02 eV)

CC(=O)NCOCOCBr

{"ion_formed": "CC(=O)[N-]COCOCBr", "atom": "N", "deprotonation_enthalpy_ev": 15.028}
{"ion_formed": "[CH2-]C(=O)NCOCOCBr", "atom": "C", "deprotonation_enthalpy_ev": 15.673}

COCCC(O)(CCl)OC

{"ion_formed": "COCCC([O-])(CCl)OC", "atom": "O", "deprotonation_enthalpy_ev": 15.497}